## Geometry and vibrations, computed (gas phase, Å, at the energy minimum)

### CC(C)[C@H]1CCCC[C@@H]1Cl, C9H17Cl

Frequencies (harmonic, cm-1): 41, 90, 156, 180, 231, 246, 259, 271, 327, 350, 356, 410, 432, 458, 505, 576, 753, 789, 837, 865, 886, 918, 933, 958, 965, 978, 1029, 1051, 1075, 1090, 1107, 1130, 1164, 1188, 1220, 1239, 1245, 1271, 1304, 1319, 1332, 1356, 1372, 1375, 1379, 1390, 1395, 1404, 1410, 1425, 1490, 1492, 1494, 1497, 1506, 1508, 1517, 1518, 3001, 3021, 3025, 3029, 3030, 3036, 3039, 3057, 3076, 3079, 3083, 3091, 3101, 3105, 3106, 3110, 3114
Zero-point energy: 647 kJ/mol
Entropy at 298.15 K (vibrations below 60 cm^-1 counted as 60): 423.5 J/(mol K)
Rotational constants (GHz): 1.225, 1.015, 0.647

27
C9H17Cl
C -1.119 2.075 0.778
C -0.450 1.628 -0.519
C 0.716 2.550 -0.858
C -0.016 0.152 -0.509
C 1.066 -0.157 0.534
C 1.530 -1.607 0.470
C 0.355 -2.555 0.665
C -0.729 -2.274 -0.369
C -1.172 -0.823 -0.300
Cl -2.467 -0.566 -1.527
H -1.424 3.118 0.698
H -2.011 1.491 1.000
H -0.438 1.998 1.626
H -1.185 1.725 -1.319
H 1.230 2.225 -1.764
H 0.357 3.566 -1.023
H 1.447 2.591 -0.050
H 0.404 -0.066 -1.499
H 1.915 0.511 0.385
H 0.675 0.046 1.535
H 2.297 -1.789 1.224
H 1.988 -1.798 -0.504
H 0.676 -3.594 0.589
H -0.056 -2.422 1.670
H -1.593 -2.922 -0.220
H -0.345 -2.472 -1.373
H -1.653 -0.631 0.659

### O=C(O)/C(=C/[N+](=O)[O-])C1CC1, C6H7NO4

Frequencies (harmonic, cm-1): 40, 51, 72, 128, 148, 166, 234, 280, 384, 422, 462, 542, 609, 628, 662, 754, 764, 791, 814, 831, 880, 924, 955, 985, 1066, 1074, 1100, 1120, 1138, 1198, 1204, 1230, 1321, 1381, 1404, 1440, 1475, 1518, 1595, 1690, 1807, 3150, 3155, 3175, 3238, 3251, 3259, 3780
Zero-point energy: 349 kJ/mol
Entropy at 298.15 K (vibrations below 60 cm^-1 counted as 60): 428.6 J/(mol K)
Rotational constants (GHz): 1.577, 0.900, 0.644

18
C6H7NO4
O -1.215 0.787 -2.311
C -1.381 0.922 -1.128
O -2.510 1.434 -0.598
C -0.354 0.561 -0.105
C -0.581 0.921 1.160
N 0.385 0.660 2.218
O 1.539 1.016 2.057
O -0.061 0.103 3.213
C 0.840 -0.156 -0.605
C 0.666 -1.546 -1.151
C 1.404 -1.330 0.139
H -3.083 1.649 -1.344
H -1.487 1.375 1.523
H 1.545 0.471 -1.133
H 1.225 -1.803 -2.037
H -0.320 -1.982 -1.092
H 0.911 -1.644 1.047
H 2.477 -1.438 0.148

### CN(C)[C@H]1CCC=C[C@H]1N, C8H16N2

Frequencies (harmonic, cm-1): 59, 116, 148, 191, 232, 246, 272, 292, 306, 372, 395, 441, 487, 490, 518, 633, 718, 743, 818, 873, 898, 926, 947, 995, 998, 1031, 1065, 1071, 1084, 1110, 1123, 1131, 1175, 1192, 1213, 1224, 1262, 1269, 1300, 1331, 1352, 1358, 1380, 1403, 1424, 1436, 1444, 1476, 1484, 1497, 1505, 1507, 1514, 1526, 1667, 1709, 2884, 2938, 2944, 3016, 3040, 3042, 3066, 3089, 3092, 3113, 3134, 3144, 3156, 3180, 3482, 3567
Zero-point energy: 624 kJ/mol
Entropy at 298.15 K (vibrations below 60 cm^-1 counted as 60): 412.4 J/(mol K)
Rotational constants (GHz): 2.094, 1.072, 0.824

26
C8H16N2
C 0.428 0.938 -2.351
N -0.354 0.063 -1.492
C -0.495 -1.229 -2.150
C 0.236 -0.090 -0.159
C 0.498 1.242 0.533
C 1.255 1.018 1.838
C 0.656 -0.086 2.653
C -0.216 -0.964 2.156
C -0.684 -0.953 0.730
N -2.096 -0.569 0.698
H 1.480 0.621 -2.428
H 0.400 1.963 -1.995
H -0.003 0.924 -3.350
H -1.196 -1.867 -1.616
H 0.465 -1.763 -2.229
H -0.884 -1.076 -3.155
H 1.202 -0.623 -0.243
H 1.078 1.910 -0.099
H -0.459 1.732 0.730
H 2.302 0.782 1.621
H 1.270 1.939 2.422
H 0.955 -0.165 3.692
H -0.645 -1.726 2.794
H -0.627 -1.983 0.371
H -2.336 -0.289 -0.247
H -2.232 0.250 1.278